Computed conformers (isolated molecules, atoms numbered as in the SMILES, hydrogens last, from a machine-learned potential, ±0.1 kcal/mol):

O=[N+]([O-])c1ccc(-c2cccc(/C=C\[SiH3])c2)cc1

conformer: shape | relative energy (kcal/mol)
1: O1-N2-C4-C5 178°; C6-C7-C8-C9 35°; C11-C12-C13-C14 143° | 0.00
2: O1-N2-C4-C5 180°; C6-C7-C8-C9 39°; C11-C12-C13-C14 -147° | 0.34
3: O1-N2-C4-C5 0°; C6-C7-C8-C9 -38°; C11-C12-C13-C14 -36° | 0.58
4: O1-N2-C4-C5 0°; C6-C7-C8-C9 142°; C11-C12-C13-C14 37° | 0.63

O=[N+]([O-])c1ccc(/C=C\c2cccc(O)c2)cc1

1: O1-N2-C4-C5 -1°; C6-C7-C8-C9 40°; C8-C9-C10-C11 -141°; C13-C14-O15-H26 179° | 0.00
2: O1-N2-C4-C5 0°; C6-C7-C8-C9 40°; C8-C9-C10-C11 42°; C13-C14-O15-H26 -1° | 0.17
3: O1-N2-C4-C5 -1°; C6-C7-C8-C9 143°; C8-C9-C10-C11 140°; C13-C14-O15-H26 0° | 0.25
4: O1-N2-C4-C5 -1°; C6-C7-C8-C9 -143°; C8-C9-C10-C11 -138°; C13-C14-O15-H26 0° | 0.25

O=[N+]([O-])c1cccc(/C=C/C(F)F)c1

1: O1-N2-C4-C5 0°; C7-C8-C9-C10 6°; C9-C10-C11-F12 120° | 0.00
2: O1-N2-C4-C5 -178°; C7-C8-C9-C10 -175°; C9-C10-C11-F12 121° | 0.08